Calculated reaction enthalpies from bond strengths (gas phase, 298.15 K, bond dissociation enthalpies in kJ/mol, ±2 kJ/mol):

OCCC=NCBr + [H][H] → CO + CC=NCBr; broken C-C in OCCC=NCBr 326.1, H-H in [H][H] 435.4; formed C-H in CO 401.6, C-H in CC=NCBr 379.5; ΔH 761.5 - 781.1 = -19.6 kJ/mol

OCCC=NCF + ClCl → OCCCl + FCN=CCl; broken C-C in OCCC=NCF 400.7, Cl-Cl in ClCl 242.0; formed C-Cl in OCCCl 360.0, C-Cl in FCN=CCl 363.7; ΔH 642.7 - 723.7 = -81.0 kJ/mol

OCCC=NCS + OO → OCC=NCS + OCO; broken C-C in OCCC=NCS 326.5, O-O in OO 209.5; formed C-O in OCC=NCS 352.3, C-O in OCO 412.8; ΔH 536.0 - 765.1 = -229.1 kJ/mol

OCCN=CCF + O → OCN=CCF + CO; broken C-C in OCCN=CCF 319.4, O-H in O 496.4; formed C-O in OCN=CCF 353.7, C-H in CO 401.6; ΔH 815.8 - 755.3 = 60.5 kJ/mol